**Proton affinities, computed (isolated molecules, 298.15 K, ±0.5 kcal/mol)**

CS(=O)(=O)c1cccc([N+](=O)[O-])n1:

ion formed                            atom  proton affinity (kcal/mol)
CS(=O)(=O)c1cccc([N+](=O)[O-])[nH+]1  N     201.8
CS(=O)(=[OH+])c1cccc([N+](=O)[O-])n1  O     191.5

CC(=O)N(C)c1nnns1:

ion formed             atom  proton affinity (kcal/mol)
CC(=O)N(C)c1n[nH+]ns1  N     212.4
CC(=O)N(C)c1nn[nH+]s1  N     210.4
CC(=O)N(C)c1[nH+]nns1  N     209.6
CC(=[OH+])N(C)c1nnns1  O     202.2

C=CC(=O)Cc1ccc(Cl)cc1:

ion formed                 atom  proton affinity (kcal/mol)
C=CC(=[OH+])Cc1ccc(Cl)cc1  O     204.7